Conformers, computed (isolated molecules, atoms numbered as in the SMILES, hydrogens last, ±0.004 eV)

c1cc(NC[C@@H]2CCCNCC2)cnn1:

conformer	shape	ΔE (eV)
1	C2-C3-N4-C5 10°; C3-N4-C5-C6 175°; N4-C5-C6-C7 62°; hydrogen bond N4-H···N10 1.91 Å	0.000
2	C2-C3-N4-C5 14°; C3-N4-C5-C6 -180°; N4-C5-C6-C7 -177°	0.056
3	C2-C3-N4-C5 -172°; C3-N4-C5-C6 -83°; N4-C5-C6-C7 -66°	0.070
4	C2-C3-N4-C5 6°; C3-N4-C5-C6 102°; N4-C5-C6-C7 -66°	0.074
5	C2-C3-N4-C5 16°; C3-N4-C5-C6 -174°; N4-C5-C6-C7 -170°	0.081

CC(=O)CC(=O)C(=O)OC(F)(F)F:

conformer	shape	ΔE (eV)
1	C1-C2-C4-C5 -175°; C2-C4-C5-O6 -118°; C4-C5-C7-O8 25°; C5-C7-O9-C10 -179°; C7-O9-C10-F11 -60°	0.000
2	C1-C2-C4-C5 74°; C2-C4-C5-O6 -1°; C4-C5-C7-O8 5°; C5-C7-O9-C10 -179°; C7-O9-C10-F11 180°	0.084
3	C1-C2-C4-C5 77°; C2-C4-C5-O6 -4°; C4-C5-C7-O8 5°; C5-C7-O9-C10 -180°; C7-O9-C10-F11 -61°	0.085